Conformers, calculated (gas phase, atoms numbered as in the SMILES, hydrogens last, ±0.4 kJ/mol):

C/C=C/C=C\C1CC1:

conformer: shape, energy above the lowest (kJ/mol)
1: C2-C3-C4-C5 -179°; C4-C5-C6-C7 -76°, 0.00
2: C2-C3-C4-C5 41°; C4-C5-C6-C7 158°, 4.77
3: C2-C3-C4-C5 180°; C4-C5-C6-C7 -36°, 5.23
4: C2-C3-C4-C5 -31°; C4-C5-C6-C7 -121°, 11.92

C/C=C\C=C/C1CC1:

1: C2-C3-C4-C5 54°; C4-C5-C6-C7 153°, 0.00
2: C2-C3-C4-C5 178°; C4-C5-C6-C7 139°, 0.27
3: C2-C3-C4-C5 -180°; C4-C5-C6-C7 36°, 6.17
4: C2-C3-C4-C5 -50°; C4-C5-C6-C7 -116°, 8.93